## Bond dissociation enthalpy by substituent, computed (gas phase, 298.15 K, ±0.02 eV)

substituent,molecule,product,bond dissociation enthalpy (eV)
isopropyl,CC(C)CCCCN(C)C,[CH2]CCC(C)C + [CH2]N(C)C,3.491
benzyl,CN(C)CCCCCc1ccccc1,[CH2]N(C)C + [CH2]CCCc1ccccc1,3.496
mercapto,CN(C)CCCCS,[CH2]N(C)C + [CH2]CCS,3.502
ethynyl,C#CCCCCN(C)C,C#CCC[CH2] + [CH2]N(C)C,3.524
methoxy,COCCCCN(C)C,[CH2]CCOC + [CH2]N(C)C,3.529
phenyl,CN(C)CCCCc1ccccc1,[CH2]N(C)C + [CH2]CCc1ccccc1,3.529
fluoro,CN(C)CCCCF,[CH2]N(C)C + [CH2]CCF,3.531
hydroxymethyl,CN(C)CCCCCO,[CH2]N(C)C + [CH2]CCCO,3.553
methylsulfonyl,CN(C)CCCCS(C)(=O)=O,[CH2]N(C)C + [CH2]CCS(C)(=O)=O,3.566
carbamoyl,CN(C)CCCCC(N)=O,[CH2]N(C)C + [CH2]CCC(N)=O,3.591
acetamido,CC(=O)NCCCCN(C)C,[CH2]CCNC(C)=O + [CH2]N(C)C,3.614
hydroxy,CN(C)CCCCO,[CH2]N(C)C + [CH2]CCO,3.665

substituent,molecule,product,bond dissociation enthalpy (eV)
hydroxy,CC#CNC(=O)NO,CC#CNC(=O)[N]O + [H],3.547
trifluoromethoxy,CC#CNC(=O)NOC(F)(F)F,CC#CNC(=O)[N]OC(F)(F)F + [H],4.034
vinyl,C=CNC(=O)NC#CC,C=C[N]C(=O)NC#CC + [H],4.049
4-pyridyl,CC#CNC(=O)Nc1ccncc1,CC#CNC(=O)[N]c1ccncc1 + [H],4.349
cyclobutyl,CC#CNC(=O)NC1CCC1,CC#CNC(=O)[N]C1CCC1 + [H],4.540
nitro,CC#CNC(=O)N[N+](=O)[O-],CC#CNC(=O)[N][N+](=O)[O-] + [H],4.560
2-oxopropyl,CC#CNC(=O)NCC(C)=O,CC#CNC(=O)[N]CC(C)=O + [H],4.672
H,CC#CNC(N)=O,CC#CNC([NH])=O + [H],4.830